**Bonds broken and formed, calculated (isolated molecules, 298.15 K, bond dissociation enthalpies in kJ/mol, ±2 kJ/mol)**

C#CC=CCOC=C + chlorine (ClCl) → chloroacetylene (C#CCl) + C=COCC=CCl; broken C-C in C#CC=CCOC=C 580.5, Cl-Cl in chlorine (ClCl) 242.0; formed C-Cl in chloroacetylene (C#CCl) 458.6, C-Cl in C=COCC=CCl 399.4; ΔH 822.5 - 858.0 = -35.5 kJ/mol

C=COC(C)C=CF + hydrogen peroxide (OO) → CC(O)C=CF + C=COO; broken C-O in C=COC(C)C=CF 215.6, O-O in hydrogen peroxide (OO) 209.5; formed C-O in CC(O)C=CF 336.5, O-O in C=COO 91.3; ΔH 425.1 - 427.8 = -2.7 kJ/mol

C=COC(O)C=CCF + methane (C) → CC(O)C=CCF + vinyl alcohol (C=CO); broken C-O in C=COC(O)C=CCF 222.4, C-H in methane (C) 438.0; formed C-C in CC(O)C=CCF 302.8, O-H in vinyl alcohol (C=CO) 357.9; ΔH 660.4 - 660.7 = -0.3 kJ/mol

C=COCC=CC#CC + hydrogen sulfide (S) → C=COCC=CS + propyne (C#CC); broken C-C in C=COCC=CC#CC 579.7, S-H in hydrogen sulfide (S) 380.5; formed C-S in C=COCC=CS 364.3, C-H in propyne (C#CC) 558.1; ΔH 960.2 - 922.4 = 37.8 kJ/mol